Reaction energies (calculated, isolated molecules, 298.15 K, machine-learned potential, ±0.03 eV):

reaction: type | heat of reaction (eV) | ΔG (eV)
Oc1nc(S)c[nH]1 + nitric acid, O[N+](=O)[O-] = O=[N+]([O-])c1[nH]c(O)nc1S + water, O: nitration of the aromatic ring with nitric acid | -1.347 | -1.255
Oc1nc(S)c[nH]1 + chlorine, ClCl = Oc1nc(S)c(Cl)[nH]1 + hydrogen chloride, Cl: chlorination of the aromatic ring | -1.092 | -1.084
Oc1ncc[nH]1 + chlorine, ClCl = Oc1ncc(Cl)[nH]1 + hydrogen chloride, Cl: chlorination of the aromatic ring | -1.112 | -1.098
Oc1ncc[nH]1 + nitric acid, O[N+](=O)[O-] = O=[N+]([O-])c1c[nH]c(O)n1 + water, O: nitration of the aromatic ring with nitric acid | -1.225 | -1.170
Oc1ncc[nH]1 + nitric acid, O[N+](=O)[O-] = O=[N+]([O-])c1cnc(O)[nH]1 + water, O: nitration of the aromatic ring with nitric acid | -1.252 | -1.190
Oc1ncc[nH]1 + chlorine, ClCl = Oc1nc(Cl)c[nH]1 + hydrogen chloride, Cl: chlorination of the aromatic ring | -1.190 | -1.173